Heats of reaction (calculated, isolated molecules, 298.15 K, ±3 kJ/mol)

reaction: reaction enthalpy (kJ/mol) | Gibbs energy of reaction (kJ/mol) | log10 K
COC(=O)c1ccc(C(=O)OC)o1 + chlorine (ClCl) = COC(=O)c1ccc(C(=O)OCCl)o1 + hydrogen chloride (Cl): -116 | -114 | 19.9
COC(=O)c1ccc(C(=O)OC)o1 + chlorine (ClCl) = COC(=O)c1cc(Cl)c(C(=O)OC)o1 + hydrogen chloride (Cl): -100 | -99 | 17.4
COC(=O)c1ccc(C(=O)OC)o1 + nitric acid (O[N+](=O)[O-]) = COC(=O)c1cc([N+](=O)[O-])c(C(=O)OC)o1 + water (O): -81 | -77 | 13.5
COC(=O)c1ccc(C(=O)OC)o1 + methane (C) = COC(=O)c1ccc(C)o1 + methyl formate (COC=O): 20 | 8 | -1.4
COC(=O)c1ccc(C(=O)OC)o1 + water (O) = methanol (CO) + COC(=O)c1ccc(C(=O)O)o1: 22 | 15 | -2.7
ON=Cc1nnns1 + methane (C) = C=NO + Cc1nnns1: 23 | 11 | -2.0
ON=Cc1nnns1 + hydrogen ([H][H]) = ONCc1nnns1: -58 | -24 | 4.2